**Calculated geometry (isolated molecules, Å, at the energy minimum)**

47
C17H26N2O2
H 1.17 -0.19 -2.05
C -0.40 -0.17 0.58
C -0.96 -1.11 -0.31
H -3.09 -4.06 1.23
N -3.09 -3.89 3.18
C -0.63 -0.28 1.95
H 3.58 3.05 -1.00
H -1.16 -3.15 -2.26
H -1.44 0.30 -3.44
O 2.57 1.33 -0.74
C -1.17 2.86 0.32
H 5.24 1.25 -0.54
C 0.62 -1.08 -2.31
H -2.13 -2.90 -0.37
O -2.63 -3.12 4.26
C 4.74 1.76 0.28
H 0.37 3.19 -1.24
H 0.48 2.35 1.71
C -1.57 -2.18 -2.53
H -1.67 3.43 1.09
C -1.38 -1.32 2.50
H -2.99 -3.60 5.01
H -1.47 -2.06 -3.61
H -1.53 -1.37 3.56
C -0.84 -1.02 -1.84
C 3.42 2.33 -0.20
H 1.13 -1.95 -1.89
H 4.59 1.04 1.08
H -1.81 2.34 -0.36
C 1.83 0.60 0.20
N 0.41 0.92 0.10
H -0.21 0.46 2.61
H -0.92 1.14 -1.97
H 1.95 -0.46 0.00
C -1.47 0.28 -2.34
H 0.65 -1.18 -3.40
H 2.91 2.85 0.62
C -1.69 -2.15 0.26
C 0.12 2.19 0.69
C 0.14 3.39 -0.21
H -2.64 -2.18 -2.30
H 2.21 0.81 1.21
C -2.72 -3.44 2.04
H 5.39 2.55 0.65
H 0.51 4.32 0.19
H -2.51 0.35 -2.03
C -1.91 -2.28 1.64

Structure: CCOCN(c1ccc(/C=N\O)cc1C(C)(C)C)C1CC1

39
C15H18N2O3S
O 0.79 2.29 -3.14
C -1.28 2.29 -0.15
H -3.25 -0.19 0.61
C 0.50 -0.08 -3.20
H -0.29 3.88 -1.25
O 1.05 -2.12 -0.90
C -2.46 0.44 1.02
H 1.19 0.55 5.51
N -0.96 1.43 3.09
H 0.10 2.70 4.42
C -0.98 0.03 -0.99
H 0.82 -3.01 0.95
N -1.23 -1.34 -0.82
C -0.29 -2.33 -1.29
H -1.54 -1.55 0.11
H -0.27 -2.37 -2.37
H -2.89 1.27 1.56
H 3.10 -1.06 0.34
C -0.08 1.68 4.12
C 0.49 0.59 4.69
C 1.23 -2.09 0.50
O -1.80 -0.45 1.97
H 3.25 -2.82 0.37
C -0.49 2.82 -1.17
H -0.14 -0.74 -3.79
H 1.91 1.12 -4.39
H 1.36 -0.65 -2.86
C -1.54 0.93 -0.05
C 2.71 -1.97 0.79
C -1.04 0.16 2.88
S -0.07 -0.85 3.91
C 0.00 1.92 -2.09
C 0.90 1.15 -4.02
H -1.70 2.95 0.60
H 2.88 -1.93 1.86
H 0.21 1.31 -4.85
H -0.64 -3.29 -0.90
H 0.69 -1.24 0.93
C -0.23 0.55 -2.03

Structure: CCOCNc1c(COc2nccs2)ccc2c1CCO2